Calculated vibrations of CC(=O)CC(=O)C(=O)C(N)=O, C6H7NO4 (isolated molecules, harmonic):

Harmonic vibrations (cm^-1): 27, 60, 64, 95, 135, 142, 202, 256, 316, 337, 358, 380, 408, 458, 501, 566, 608, 631, 658, 688, 808, 846, 889, 985, 1034, 1057, 1102, 1187, 1198, 1248, 1360, 1405, 1411, 1419, 1473, 1485, 1610, 1758, 1766, 1775, 1788, 3044, 3057, 3108, 3118, 3167, 3596, 3739
Zero-point energy: 81.9 kcal/mol
Entropy at 298.15 K (vibrations below 60 cm^-1 counted as 60): 450.0 J/(mol K)
Rotational constants (GHz): 1.418, 1.046, 0.769